## Geometry, calculated (isolated molecules, Å, at the energy minimum)

### ON[C@H]1CC[C@H]2SCC[C@H](S[C@H]3Cc4cnnnc4CO3)C[C@@H]2C1, C16H24N4O2S2

48
C16H24N4O2S2
O -0.103 -5.273 2.856
N 0.233 -4.011 2.246
C -0.065 -4.116 0.816
C -1.499 -4.531 0.500
C -2.488 -3.448 0.906
C -2.172 -2.098 0.255
S -3.484 -1.001 0.865
C -3.004 0.672 0.380
C -1.778 1.201 1.118
C -0.456 0.945 0.390
S -0.273 2.316 -0.804
C 1.302 1.890 -1.602
C 1.652 2.991 -2.598
C 2.196 4.189 -1.881
C 2.266 5.463 -2.414
N 2.779 6.498 -1.746
N 3.239 6.318 -0.518
N 3.188 5.135 0.065
C 2.683 4.087 -0.590
C 2.630 2.791 0.158
O 2.363 1.686 -0.691
C -0.345 -0.408 -0.305
C -0.733 -1.642 0.530
C 0.244 -2.773 0.169
H 0.716 -5.512 3.292
H -0.435 -3.373 2.668
H 0.625 -4.865 0.425
H -1.574 -4.715 -0.575
H -1.733 -5.465 1.008
H -2.485 -3.322 1.993
H -3.503 -3.746 0.640
H -2.285 -2.199 -0.830
H -2.890 0.747 -0.702
H -3.884 1.257 0.646
H -1.739 0.737 2.103
H -1.880 2.277 1.282
H 0.361 1.041 1.107
H 1.192 0.940 -2.117
H 2.414 2.602 -3.277
H 0.782 3.261 -3.197
H 1.901 5.689 -3.408
H 1.868 2.875 0.939
H 3.590 2.593 0.628
H 0.693 -0.525 -0.619
H -0.945 -0.397 -1.220
H -0.637 -1.408 1.596
H 0.218 -2.910 -0.916
H 1.257 -2.463 0.431

Rotational constants (GHz): 0.468, 0.087, 0.079

### ON[C@H]1CC[C@H]2SCC[C@@H](S[C@@H]3Cc4cnnnc4CO3)C[C@@H]2C1, C16H24N4O2S2

48
C16H24N4O2S2
O -2.120 -3.992 -1.874
N -1.292 -3.222 -0.983
C -1.943 -1.933 -0.766
C -3.355 -2.011 -0.198
C -3.986 -0.609 -0.138
C -2.920 0.478 0.050
S -3.700 2.007 0.622
C -2.560 3.204 -0.112
C -1.175 3.320 0.512
C -0.356 2.026 0.508
S 1.366 2.527 0.835
C 2.226 1.009 0.438
C 3.707 1.192 0.744
C 4.479 0.033 0.185
C 5.773 -0.299 0.545
N 6.417 -1.351 0.036
N 5.807 -2.125 -0.848
N 4.573 -1.873 -1.242
C 3.916 -0.819 -0.750
C 2.513 -0.606 -1.239
O 2.051 0.702 -0.939
C -0.866 1.001 1.528
C -1.811 -0.055 0.958
C -1.039 -1.124 0.171
H -1.505 -4.224 -2.574
H -1.347 -3.743 -0.110
H -1.985 -1.454 -1.746
H -3.298 -2.445 0.804
H -3.964 -2.680 -0.804
H -4.548 -0.399 -1.048
H -4.697 -0.560 0.690
H -2.487 0.724 -0.924
H -3.070 4.164 -0.033
H -2.478 2.969 -1.175
H -0.631 4.085 -0.050
H -1.263 3.674 1.541
H -0.343 1.606 -0.500
H 1.820 0.182 1.035
H 3.866 1.274 1.819
H 4.050 2.121 0.283
H 6.332 0.280 1.269
H 2.477 -0.717 -2.319
H 1.857 -1.364 -0.795
H -0.027 0.476 1.988
H -1.365 1.543 2.333
H -2.301 -0.532 1.812
H -0.247 -0.652 -0.415
H -0.550 -1.805 0.876

Rotational constants (GHz): 0.296, 0.124, 0.092

### CC(C)[C@H]1[C@H](CO)[C@H](N(C)C)CO[C@]1(OCB(O)O)[Si](C)(C)C, C15H34BNO5Si

57
C15H34BNO5Si
C -2.608 2.154 -0.732
C -1.112 1.871 -0.897
C -0.356 3.019 -0.236
C -0.775 0.428 -0.424
C -0.830 -0.527 -1.641
C -2.132 -0.493 -2.440
O -3.268 -0.866 -1.688
C -0.449 -1.988 -1.341
N -1.539 -2.813 -0.774
C -1.375 -4.210 -1.155
C -1.711 -2.731 0.675
C 0.844 -2.001 -0.552
O 0.775 -1.157 0.588
C 0.570 0.233 0.322
O 1.585 0.704 -0.556
C 2.932 0.497 -0.124
B 3.873 1.015 -1.281
O 3.338 1.558 -2.406
O 5.220 0.911 -1.138
Si 0.659 0.893 2.165
C 1.483 2.571 2.382
C -1.081 0.941 2.847
C 1.639 -0.332 3.180
H -3.240 1.355 -1.110
H -2.840 2.275 0.329
H -2.875 3.085 -1.233
H -0.867 1.915 -1.963
H 0.721 2.918 -0.321
H -0.651 3.954 -0.713
H -0.620 3.108 0.817
H -1.550 0.133 0.285
H -0.049 -0.175 -2.327
H -2.009 -1.161 -3.303
H -2.321 0.503 -2.836
H -3.030 -1.737 -1.330
H -0.240 -2.442 -2.313
H -0.462 -4.661 -0.741
H -2.225 -4.782 -0.788
H -1.344 -4.297 -2.240
H -2.582 -3.326 0.946
H -1.889 -1.705 0.981
H -0.846 -3.111 1.231
H 1.077 -2.993 -0.165
H 1.664 -1.687 -1.204
H 3.111 -0.560 0.093
H 3.133 1.038 0.807
H 2.378 1.554 -2.331
H 5.689 1.262 -1.898
H 0.755 3.370 2.508
H 2.100 2.538 3.282
H 2.127 2.848 1.549
H -1.546 -0.045 2.800
H -1.049 1.239 3.897
H -1.726 1.644 2.320
H 1.178 -1.317 3.168
H 1.686 0.019 4.214
H 2.661 -0.436 2.816

Rotational constants (GHz): 0.284, 0.190, 0.175

### C1CC[C@H]2N[C@H]3CCC[C@@H]3C[C@H]2NC1, C12H22N2

36
C12H22N2
C 3.099 -1.514 -0.674
C 3.002 -0.018 -0.970
C 2.492 0.780 0.230
C 1.026 0.612 0.615
N 0.170 1.399 -0.279
C -1.198 1.351 0.206
C -2.255 2.056 -0.628
C -3.586 1.498 -0.066
C -3.211 0.237 0.762
C -1.776 -0.054 0.346
C -0.888 -0.900 1.239
C 0.555 -0.857 0.717
N 0.615 -1.474 -0.609
C 1.796 -2.285 -0.881
H 3.862 -1.978 -1.300
H 3.440 -1.636 0.357
H 2.381 0.156 -1.851
H 3.999 0.355 -1.212
H 3.109 0.508 1.092
H 2.643 1.846 0.054
H 0.909 1.055 1.610
H 0.198 0.953 -1.192
H -1.191 1.802 1.208
H -2.185 3.141 -0.573
H -2.128 1.769 -1.674
H -4.085 2.236 0.559
H -4.274 1.248 -0.871
H -3.890 -0.596 0.585
H -3.242 0.461 1.831
H -1.792 -0.487 -0.662
H -1.228 -1.938 1.294
H -0.912 -0.499 2.257
H 1.200 -1.391 1.428
H -0.208 -2.042 -0.758
H 1.725 -2.601 -1.923
H 1.827 -3.195 -0.266

Rotational constants (GHz): 1.516, 0.449, 0.397

### O=C(Oc1nc[nH]n1)[C@]12CCCC[C@H]1OCO2, C10H13N3O4

30
C10H13N3O4
O -0.431 1.927 1.261
C -0.120 0.862 0.828
O 0.812 0.043 1.421
C 1.320 0.504 2.596
N 0.685 0.324 3.773
C 1.531 0.874 4.622
N 2.603 1.343 3.965
N 2.485 1.111 2.638
C -0.661 0.202 -0.438
C -1.410 -1.078 -0.094
C -1.753 -1.893 -1.334
C -0.501 -2.153 -2.163
C 0.088 -0.830 -2.636
C 0.464 0.072 -1.470
O 0.599 1.432 -1.875
C -0.699 1.997 -1.826
O -1.524 1.108 -1.091
H 1.408 0.949 5.688
H 3.417 1.809 4.321
H -2.305 -0.806 0.466
H -0.776 -1.670 0.568
H -2.216 -2.831 -1.027
H -2.482 -1.352 -1.940
H -0.733 -2.783 -3.022
H 0.232 -2.696 -1.559
H -0.654 -0.311 -3.248
H 0.971 -0.980 -3.258
H 1.406 -0.230 -1.017
H -1.131 2.096 -2.824
H -0.625 2.962 -1.327

Rotational constants (GHz): 1.035, 0.293, 0.273